Calculated reaction enthalpies from bond strengths (isolated molecules, 298.15 K, bond dissociation enthalpies in kJ/mol, ±2 kJ/mol)

CC(F)CC(N)=O + hydrogen chloride (Cl) → NC(=O)Cl + CC(C)F
Broken: C-C in CC(F)CC(N)=O 371.5, Cl-H in hydrogen chloride (Cl) 431.1
Formed: C-Cl in NC(=O)Cl 353.2, C-H in CC(C)F 431.8
ΔH = 802.6 - 785.0 = 17.6 kJ/mol

CC(=O)CC(O)P(C)C + hydrogen fluoride (F) → CC(=O)CC(O)F + CPC
Broken: C-P in CC(=O)CC(O)P(C)C 281.8, F-H in hydrogen fluoride (F) 570.3
Formed: C-F in CC(=O)CC(O)F 490.3, P-H in CPC 335.3
ΔH = 852.1 - 825.6 = 26.5 kJ/mol

CO[SiH2]CN + hydrogen peroxide (OO) → water (O) + NC[SiH2]OCO
Broken: H-C in CO[SiH2]CN 404.4, O-O in hydrogen peroxide (OO) 209.5
Formed: H-O in water (O) 496.4, C-O in NC[SiH2]OCO 428.4
ΔH = 613.9 - 924.8 = -310.9 kJ/mol

NCCCCCS + hydrogen peroxide (OO) → OCCCCCS + hydroxylamine (NO)
Broken: C-N in NCCCCCS 356.5, O-O in hydrogen peroxide (OO) 209.5
Formed: C-O in OCCCCCS 392.9, N-O in hydroxylamine (NO) 265.9
ΔH = 566.0 - 658.8 = -92.8 kJ/mol

Cc1ccc(CN)nn1 + chloromethane (CCl) → methane (C) + NCc1ccc(CCl)nn1
Broken: H-C in Cc1ccc(CN)nn1 383.7, C-Cl in chloromethane (CCl) 349.7
Formed: H-C in methane (C) 438.0, C-Cl in NCc1ccc(CCl)nn1 304.9
ΔH = 733.4 - 742.9 = -9.5 kJ/mol

N#CC(N)C[N+](=O)[O-] + hydrogen ([H][H]) → NCC[N+](=O)[O-] + hydrogen cyanide (C#N)
Broken: C-C in N#CC(N)C[N+](=O)[O-] 442.5, H-H in hydrogen ([H][H]) 435.4
Formed: C-H in NCC[N+](=O)[O-] 374.6, C-H in hydrogen cyanide (C#N) 528.3
ΔH = 877.9 - 902.9 = -25.0 kJ/mol

CC(=C=O)C(F)(F)F + hydrogen ([H][H]) → CC(=C=O)C(F)F + hydrogen fluoride (F)
Broken: C-F in CC(=C=O)C(F)(F)F 510.8, H-H in hydrogen ([H][H]) 435.4
Formed: C-H in CC(=C=O)C(F)F 407.2, F-H in hydrogen fluoride (F) 570.3
ΔH = 946.2 - 977.5 = -31.3 kJ/mol

COC(=O)C(C)C#N + hydrogen chloride (Cl) → COC(=O)C(Cl)C#N + methane (C)
Broken: C-C in COC(=O)C(C)C#N 335.7, Cl-H in hydrogen chloride (Cl) 431.1
Formed: C-Cl in COC(=O)C(Cl)C#N 272.2, C-H in methane (C) 438.0
ΔH = 766.8 - 710.2 = 56.6 kJ/mol

CC(=O)CC=NCBr + methane (C) → acetone (CC(C)=O) + CC=NCBr
Broken: C-C in CC(=O)CC=NCBr 299.0, C-H in methane (C) 438.0
Formed: C-C in acetone (CC(C)=O) 352.2, C-H in CC=NCBr 379.5
ΔH = 737.0 - 731.7 = 5.3 kJ/mol